A relaxed molecule, calculated positions (Å). Atoms in the order of the SMILES, hydrogens last

C=C(CF)CO/C=C/c1ccc(C)cc1

C1: at (-4.087, 3.207, 0.919)
C2: at (-3.788, 2.103, 0.238)
C3: at (-4.847, 1.268, -0.406)
F4: at (-4.603, 1.179, -1.774)
C5: at (-2.379, 1.632, 0.067)
O6: at (-2.291, 0.324, 0.619)
C7: at (-1.080, -0.277, 0.534)
C8: at (0.039, 0.219, -0.011)
C9: at (1.313, -0.508, -0.045)
C10: at (2.266, -0.171, -1.011)
C11: at (3.477, -0.846, -1.092)
C12: at (3.786, -1.879, -0.210)
C13: at (5.109, -2.587, -0.280)
C14: at (2.840, -2.209, 0.761)
C15: at (1.631, -1.534, 0.850)
H16: at (-3.320, 3.788, 1.413)
H17: at (-5.107, 3.555, 1.000)
H18: at (-4.836, 0.252, -0.014)
H19: at (-5.832, 1.710, -0.268)
H20: at (-2.119, 1.593, -0.994)
H21: at (-1.683, 2.302, 0.578)
H22: at (-1.120, -1.264, 0.974)
H23: at (0.030, 1.191, -0.486)
H24: at (2.047, 0.623, -1.713)
H25: at (4.191, -0.566, -1.857)
H26: at (5.893, -1.995, 0.194)
H27: at (5.067, -3.549, 0.226)
H28: at (5.408, -2.758, -1.313)
H29: at (3.060, -3.000, 1.466)
H30: at (0.936, -1.798, 1.635)